One bond to hydrogen stretched or pressed, calculated positions (Å) and forces (kcal/mol/Å, ±0.2). Atoms in the order of the SMILES, hydrogens last

| molecule | bond | relaxed length (Å) | length (Å) | force on H, away from its neighbour (kcal/mol/Å) | energy above the relaxed shape (kcal/mol) |
| --- | --- | --- | --- | --- | --- |
| CS(=O)(=O)[C@@H](Br)CCc1ccc(C(F)(F)F)cc1 | C7–H23 | 1.092 | 0.961 | 144.7 | 8.3 |
| CC#CNC(N)=O | N6–H13 | 1.003 | 1.304 | -133.0 | 27.2 |
| CC(C)(C)C[C@@H](O)[C@@H](O)[C@H]1CO1 | C1–H15 | 1.091 | 1.308 | -89.9 | 12.0 |
| COC(=O)[C@@H]1C(=O)N[C@@H]1C(F)(F)F | N8–H18 | 1.006 | 1.209 | -114.6 | 14.3 |
| CSc1cccc(B(O)O)c1 | C1–H12 | 1.088 | 1.197 | -62.0 | 3.8 |
| CN(C)[C@@H]1COC(=O)[C@H]1c1ccc([N+](=O)[O-])cc1 | C18–H32 | 1.081 | 1.298 | -96.1 | 12.7 |

## CS(=O)(=O)[C@@H](Br)CCc1ccc(C(F)(F)F)cc1

30
positions, forces
C 0.578 0.124 4.107 0.5 -0.3 0.8
S 1.597 0.863 2.874 -0.3 1.5 0.3
O 2.503 -0.136 2.385 0.1 0.0 -0.7
O 2.099 2.108 3.371 -0.2 -0.7 -0.2
C 0.488 1.190 1.496 -2.3 1.9 1.1
Br -0.993 2.306 2.059 -0.1 -0.2 0.1
C 1.283 1.826 0.369 -107.4 81.3 24.3
C 0.472 1.979 -0.921 -2.4 2.0 0.2
C -0.108 0.673 -1.390 0.4 -0.4 -0.1
C -1.477 0.424 -1.297 0.1 -0.4 -0.2
C -2.007 -0.799 -1.690 -0.3 -0.1 0.0
C -1.162 -1.789 -2.178 -0.2 0.1 0.0
C -1.736 -3.122 -2.554 -0.3 -0.1 0.3
F -0.938 -3.799 -3.385 0.0 0.0 0.0
F -2.927 -3.001 -3.152 0.2 0.0 0.1
F -1.925 -3.899 -1.476 0.1 0.2 -0.3
C 0.205 -1.560 -2.275 0.4 0.0 -0.2
C 0.725 -0.333 -1.883 -0.7 0.1 0.4
H 1.269 -0.185 4.889 -0.4 0.2 -0.4
H -0.130 0.853 4.484 0.0 0.1 -0.1
H 0.079 -0.744 3.684 0.0 -0.2 -0.1
H 0.059 0.234 1.204 -0.1 -0.4 -0.1
H 2.040 1.256 0.210 113.8 -85.7 -25.2
H 1.659 2.794 0.700 -1.9 1.2 0.3
H 1.135 2.388 -1.685 0.2 -0.1 0.0
H -0.328 2.703 -0.768 0.2 -0.3 -0.4
H -2.133 1.195 -0.916 -0.1 0.2 0.1
H -3.070 -0.981 -1.621 0.5 0.1 -0.1
H 0.857 -2.330 -2.661 -0.2 0.2 0.1
H 1.789 -0.156 -1.963 0.3 0.0 -0.1

## CC#CNC(N)=O

13
positions, forces
C 1.617 0.865 2.004 0.1 0.4 0.0
C 0.994 0.591 0.711 0.6 0.0 1.3
C 0.489 0.390 -0.365 -1.1 -0.4 -2.8
N -0.106 0.132 -1.547 1.6 1.5 0.8
C -1.266 -0.619 -1.710 5.0 -1.5 9.7
N -1.804 -1.083 -0.552 62.5 6.8 103.3
O -1.740 -0.797 -2.811 -1.9 -0.4 -1.8
H 2.139 -0.008 2.388 0.1 0.0 0.1
H 0.872 1.174 2.735 0.1 0.0 0.0
H 2.338 1.674 1.902 0.0 -0.1 0.1
H 0.272 0.506 -2.399 0.2 0.0 0.4
H -2.536 -1.760 -0.652 0.3 -3.6 3.4
H -1.108 -1.060 0.550 -67.6 -2.6 -114.6

## CC(C)(C)C[C@@H](O)[C@@H](O)[C@H]1CO1

30
positions, forces
C -2.534 1.432 -0.579 -14.5 -49.6 -54.1
C -1.606 0.809 0.464 -1.4 -5.2 -4.4
C -1.329 1.845 1.552 -1.0 2.2 -0.7
C -2.303 -0.403 1.080 0.5 -0.8 0.7
C -0.309 0.412 -0.258 0.7 -0.8 -0.1
C 0.802 -0.202 0.581 0.1 0.0 0.7
O 0.530 -1.543 0.983 0.2 0.3 -0.7
C 2.160 -0.179 -0.135 -0.6 0.0 0.0
O 3.108 -0.868 0.649 0.0 0.0 0.1
C 2.048 -0.755 -1.529 0.1 -0.8 -0.2
C 2.927 -1.817 -2.004 -0.2 0.5 0.5
O 1.579 -2.116 -1.601 0.3 0.4 -0.3
H -3.475 1.738 -0.122 -1.4 -3.2 -3.1
H -2.076 2.314 -1.033 -0.8 -3.1 -3.5
H -2.806 0.579 -1.533 18.4 59.1 65.2
H -0.717 1.437 2.356 -0.3 -0.3 -0.5
H -2.267 2.182 1.995 0.2 0.0 0.0
H -0.819 2.719 1.142 0.1 -0.2 0.2
H -2.493 -1.168 0.326 0.1 0.5 -0.2
H -3.263 -0.102 1.504 -0.2 0.2 0.1
H -1.703 -0.856 1.866 0.0 0.3 -0.1
H -0.557 -0.287 -1.064 -0.3 0.5 0.3
H 0.091 1.313 -0.738 0.0 0.1 -0.1
H 0.923 0.349 1.514 0.2 -0.1 0.0
H 0.561 -2.086 0.185 -0.1 0.1 0.4
H 2.498 0.855 -0.229 0.0 0.3 0.0
H 2.605 -1.532 1.137 0.0 -0.1 -0.1
H 1.587 -0.107 -2.267 0.1 0.1 0.1
H 3.102 -1.920 -3.066 0.1 -0.1 -0.2
H 3.690 -2.186 -1.335 -0.1 -0.1 0.0

## COC(=O)[C@@H]1C(=O)N[C@@H]1C(F)(F)F

19
positions, forces
C 2.534 1.203 -0.973 -0.4 0.2 0.3
O 1.200 1.199 -0.442 0.6 0.1 -0.2
C 0.360 0.389 -1.079 0.3 0.0 0.9
O 0.637 -0.277 -2.041 -0.2 -0.1 -0.3
C -1.014 0.392 -0.452 -0.5 -2.4 2.1
C -1.277 1.237 0.812 -2.5 2.9 4.7
O -1.299 2.402 1.076 0.4 1.1 -0.7
N -1.558 0.105 1.543 -45.5 -11.5 96.7
C -1.417 -0.824 0.437 -0.7 -3.2 -1.5
C -0.397 -1.912 0.695 -0.8 -0.1 0.6
F 0.817 -1.428 0.955 0.4 0.1 -0.1
F -0.305 -2.736 -0.344 0.1 -0.2 -0.3
F -0.775 -2.635 1.759 0.1 0.0 -0.1
H 3.081 1.919 -0.372 -0.2 -0.1 -0.2
H 2.520 1.500 -2.017 0.0 0.1 0.1
H 2.968 0.210 -0.887 0.1 -0.2 0.0
H -1.744 0.578 -1.237 -0.1 0.0 1.0
H -2.081 -0.032 2.624 49.1 13.5 -102.7
H -2.339 -1.312 0.124 -0.2 -0.2 -0.3

## CSc1cccc(B(O)O)c1

20
positions, forces
C -3.240 0.457 1.140 -54.3 -9.6 10.3
S -2.400 -1.125 1.377 -1.4 -0.4 0.4
C -0.738 -0.628 1.005 -0.5 0.1 0.4
C 0.161 -0.375 2.040 0.0 0.3 0.0
C 1.469 0.000 1.750 0.3 -0.1 -1.0
C 1.878 0.127 0.428 -0.3 -0.2 0.8
C 0.991 -0.123 -0.625 0.5 0.0 0.3
B 1.453 0.014 -2.108 -0.2 0.3 -0.4
O 0.542 -0.254 -3.092 0.3 0.2 -0.5
O 2.744 0.400 -2.344 -0.2 -0.2 0.6
C -0.316 -0.508 -0.317 -0.5 0.1 -0.9
H -4.402 0.265 1.354 60.1 10.3 -11.2
H -3.116 0.807 0.119 -2.1 -0.4 0.0
H -2.862 1.198 1.839 -2.1 -0.3 0.5
H -0.170 -0.474 3.065 -0.1 -0.1 0.1
H 2.164 0.191 2.556 0.2 0.1 0.2
H 2.896 0.416 0.204 0.0 0.2 0.0
H 0.865 -0.155 -3.988 -0.2 -0.2 0.6
H 2.989 0.472 -3.266 0.1 0.0 -0.6
H -1.014 -0.722 -1.117 0.2 0.0 0.2

## CN(C)[C@@H]1COC(=O)[C@H]1c1ccc([N+](=O)[O-])cc1

32
positions, forces
C -2.269 0.422 0.134 -0.3 0.8 -0.2
N -1.681 1.317 1.122 0.0 -0.4 -0.4
C -2.489 1.286 2.334 -0.2 0.5 -0.1
C -0.309 0.953 1.420 -0.4 0.4 0.3
C 0.317 1.912 2.435 0.1 0.0 -0.4
O 1.725 1.906 2.173 0.2 -0.1 -0.3
C 1.968 1.478 0.913 1.5 0.1 0.1
O 3.066 1.426 0.448 -1.1 -0.1 0.6
C 0.651 1.098 0.237 -0.6 0.3 0.5
C 0.828 -0.076 -0.683 -1.4 6.7 -2.1
C 1.175 -1.329 -0.177 0.1 -1.0 -1.1
C 1.341 -2.416 -1.021 0.3 -0.4 0.0
C 1.166 -2.228 -2.383 0.1 -0.2 1.4
N 1.331 -3.375 -3.285 0.2 -0.3 0.1
O 1.190 -3.178 -4.482 -0.1 0.0 -0.1
O 1.598 -4.456 -2.781 -0.1 0.7 -0.2
C 0.843 -0.995 -2.923 -1.5 5.2 -4.1
C 0.677 0.080 -2.060 -19.7 76.3 -31.2
H -3.302 0.717 -0.036 0.2 -0.1 0.1
H -1.735 0.491 -0.809 0.2 0.1 -0.2
H -2.255 -0.628 0.463 0.0 -0.4 0.2
H -2.118 2.007 3.061 0.0 0.1 0.0
H -2.498 0.291 2.802 -0.2 -0.3 0.1
H -3.512 1.559 2.086 0.4 -0.3 0.1
H -0.248 -0.077 1.812 -0.1 -0.4 0.1
H -0.072 2.919 2.284 -0.1 0.2 0.0
H 0.180 1.613 3.469 0.0 -0.1 0.3
H 0.337 1.974 -0.338 0.2 -0.7 -0.1
H 1.329 -1.462 0.886 -0.1 0.3 0.0
H 1.609 -3.392 -0.647 -0.1 0.0 0.1
H 0.728 -0.890 -3.990 0.1 -0.5 0.6
H 0.376 1.247 -2.543 22.1 -86.4 35.8